Deprotonation enthalpies of C[N+]([O-])=CN, computed (gas phase, 298.15 K, ±0.4 kcal/mol)

ion formed: atom | deprotonation enthalpy (kcal/mol)
C[N+]([O-])=C[NH-]: N | 361.2